# Reaction energies, calculated (gas phase, 298.15 K, ±0.6 kcal/mol)

| reaction | type | ΔH (kcal/mol) |
| --- | --- | --- |
| Brc1ncno1 + O[N+](=O)[O-] = O=[N+]([O-])c1noc(Br)n1 + O | nitration of the aromatic ring with nitric acid | -16.3 |
| Brc1ncsc1CCc1cnn[nH]1 + ClCl = ClC(Cc1cnn[nH]1)c1scnc1Br + Cl | chlorination of a saturated carbon | -28.0 |
| Brc1nnno1 + Cl = Clc1nnno1 + Br | exchange of bromine for chlorine | 1.0 |
| Brc1nnon1 + Cl = Clc1nnon1 + Br | exchange of bromine for chlorine | 0.9 |
| C#CC#CC(O)c1nnc(NN)o1 + [H][H] = C#CC=CC(O)c1nnc(NN)o1 | hydrogenation of the C#C bond to C=C | -43.2 |
| C#CC#CN1CCCO1 + C = C#CC + C#CN1CCCO1 | exchange of groups with methane | 8.0 |